Calculated bond dissociation enthalpy by substituent (isolated molecules, 298.15 K, machine-learned potential, ±0.02 eV)

| substituent | molecule | product | bond dissociation enthalpy (eV) |
| --- | --- | --- | --- |
| vinyl | C=CCC(C)(C)C | [CH2]C=C + C[C](C)C | 3.125 |
| methylthio | CSCC(C)(C)C | [CH2]SC + C[C](C)C | 3.417 |
| amino | CC(C)(C)CN | C[C](C)C + [CH2]N | 3.452 |
| acetyl | CC(=O)CC(C)(C)C | [CH2]C(C)=O + C[C](C)C | 3.485 |
| mercapto | CC(C)(C)CS | C[C](C)C + [CH2]S | 3.516 |
| acetamido | CC(=O)NCC(C)(C)C | [CH2]NC(C)=O + C[C](C)C | 3.530 |
| carboxy | CC(C)(C)CC(=O)O | C[C](C)C + [CH2]C(=O)O | 3.592 |
| carbamoyl | CC(C)(C)CC(N)=O | C[C](C)C + [CH2]C(N)=O | 3.600 |
| isopropyl | CC(C)CC(C)(C)C | [CH2]C(C)C + C[C](C)C | 3.628 |
| methyl | CCC(C)(C)C | [CH2]C + C[C](C)C | 3.700 |
| hydroxymethyl | CC(C)(C)CCO | C[C](C)C + [CH2]CO | 3.702 |
| aminomethyl | CC(C)(C)CCN | C[C](C)C + [CH2]CN | 3.712 |
| ethyl | CCCC(C)(C)C | [CH2]CC + C[C](C)C | 3.713 |
| benzyl | CC(C)(C)CCc1ccccc1 | C[C](C)C + [CH2]Cc1ccccc1 | 3.751 |
| chloro | CC(C)(C)CCl | C[C](C)C + [CH2]Cl | 3.759 |
| acetoxy | CC(=O)OCC(C)(C)C | [CH2]OC(C)=O + C[C](C)C | 3.793 |
| H | CC(C)(C)C | [CH3] + C[C](C)C | 3.798 |
| trifluoromethyl | CC(C)(C)CC(F)(F)F | C[C](C)C + [CH2]C(F)(F)F | 3.824 |
| nitro | CC(C)(C)C[N+](=O)[O-] | C[C](C)C + [CH2][N+](=O)[O-] | 3.826 |
| methylsulfonyl | CC(C)(C)CS(C)(=O)=O | C[C](C)C + [CH2]S(C)(=O)=O | 3.831 |